# Conformers (calculated, isolated molecules, atoms numbered as in the SMILES, hydrogens last, ±0.1 kcal/mol)

## O=C(Oc1cc(Br)c(CCO)[nH]1)c1ccnnc1NO

conformer: shape | relative energy (kcal/mol)
- 1: O1-C2-O3-C4 -1°; C2-O3-C4-C5 -172°; C6-C8-C9-C10 131°; C8-C9-C10-O11 66°; C9-C10-O11-H26 -177°; hydrogen bond N12-H···O1 2.11 Å; hydrogen bond N12-H···O11 2.17 Å; hydrogen bond N19-H···O1 2.06 Å; hydrogen bond O20-H···N17 1.91 Å | 0.00
- 2: O1-C2-O3-C4 1°; C2-O3-C4-C5 11°; C6-C8-C9-C10 132°; C8-C9-C10-O11 65°; C9-C10-O11-H26 176°; hydrogen bond N12-H···O11 2.16 Å; hydrogen bond N19-H···O1 2.05 Å; hydrogen bond O20-H···N17 1.91 Å | 0.77
- 3: O1-C2-O3-C4 -1°; C2-O3-C4-C5 -176°; C6-C8-C9-C10 100°; C8-C9-C10-O11 -64°; C9-C10-O11-H26 50°; hydrogen bond N12-H···O1 2.04 Å; hydrogen bond N19-H···O1 2.06 Å; hydrogen bond O20-H···N17 1.91 Å | 2.10
- 4: O1-C2-O3-C4 1°; C2-O3-C4-C5 13°; C6-C8-C9-C10 134°; C8-C9-C10-O11 65°; C9-C10-O11-H26 176°; hydrogen bond N12-H···O11 2.16 Å; hydrogen bond O20-H···O1 2.02 Å | 2.77
- 5: O1-C2-O3-C4 9°; C2-O3-C4-C5 172°; C6-C8-C9-C10 -138°; C8-C9-C10-O11 -64°; C9-C10-O11-H26 -75°; hydrogen bond N12-H···O1 2.10 Å; hydrogen bond N12-H···O11 2.17 Å | 3.65

## O=C(Oc1cc(C[C@H]2CCCN2CCO)ccc1O)c1ccns1

- 1: O1-C2-O3-C4 -6°; C2-O3-C4-C5 -121°; C5-C6-C7-C8 87°; C6-C7-C8-C9 -175°; C11-N12-C13-C14 70°; hydrogen bond O15-H···O1 2.14 Å; hydrogen bond O19-H···O1 1.97 Å | 0.00
- 2: O1-C2-O3-C4 1°; C2-O3-C4-C5 -59°; C5-C6-C7-C8 -105°; C6-C7-C8-C9 61°; C11-N12-C13-C14 74°; hydrogen bond O15-H···N12 2.22 Å | 1.07
- 3: O1-C2-O3-C4 2°; C2-O3-C4-C5 60°; C5-C6-C7-C8 -95°; C6-C7-C8-C9 63°; C11-N12-C13-C14 164°; hydrogen bond O15-H···N12 2.18 Å | 2.93
- 4: O1-C2-O3-C4 -6°; C2-O3-C4-C5 -130°; C5-C6-C7-C8 -78°; C6-C7-C8-C9 -53°; C11-N12-C13-C14 164°; hydrogen bond O19-H···O1 1.85 Å | 3.63
- 5: O1-C2-O3-C4 -1°; C2-O3-C4-C5 -63°; C5-C6-C7-C8 -105°; C6-C7-C8-C9 62°; C11-N12-C13-C14 165°; hydrogen bond O15-H···N12 2.19 Å | 3.64

## O=C(Oc1cc(Cl)nnn1)c1cncnc1

- 1: O1-C2-O3-C4 -1°; C2-O3-C4-C5 -42°; O1-C2-C11-C12 2° | 0.00
- 2: O1-C2-O3-C4 -10°; C2-O3-C4-C5 111°; O1-C2-C11-C12 -3° | 0.69
- 3: O1-C2-O3-C4 7°; C2-O3-C4-C5 -97°; O1-C2-C11-C12 2° | 0.73
- 4: O1-C2-O3-C4 -87°; C2-O3-C4-C5 170°; O1-C2-C11-C12 -175° | 3.71

## O=C(Oc1cc(F)n[nH]1)c1ccccc1/C=N/O

- 1: O1-C2-O3-C4 2°; C2-O3-C4-C5 179°; O1-C2-C10-C11 -157°; C14-C15-C16-N17 22°; C16-N17-O18-H26 -178°; hydrogen bond N9-H···O1 2.06 Å | 0.00
- 2: O1-C2-O3-C4 -4°; C2-O3-C4-C5 -177°; O1-C2-C10-C11 -24°; C14-C15-C16-N17 -30°; C16-N17-O18-H26 178°; hydrogen bond N9-H···O1 2.08 Å | 0.70
- 3: O1-C2-O3-C4 -16°; C2-O3-C4-C5 -169°; O1-C2-C10-C11 -54°; C14-C15-C16-N17 157°; C16-N17-O18-H26 -180°; hydrogen bond N9-H···O1 2.08 Å | 1.13